Calculated enthalpies of homolysis of COCc1cccnc1NO (isolated molecules, 298.15 K, ±2 kJ/mol):

| bond | radicals formed | enthalpy of homolysis (kJ/mol) |
| --- | --- | --- |
| N-O | COCc1cccnc1[NH] + [OH] | 223 |
| C-O | C[O] + [CH2]c1cccnc1NO | 311 |
| O-H | COCc1cccnc1N[O] + [H] | 311 |
| N-H | COCc1cccnc1[N]O + [H] | 318 |
| C-H | CO[CH]c1cccnc1NO + [H] | 355 |
| C-O | [CH3] + [O]Cc1cccnc1NO | 357 |
| C-N | COCc1[c]nccc1 + [NH]O | 360 |
| C-H | [CH2]OCc1cccnc1NO + [H] | 406 |
| C-C | [CH2]OC + ONc1[c]cccn1 | 429 |
| C-H | COCc1cc[c]nc1NO + [H] | 456 |
| C-H | COCc1[c]ccnc1NO + [H] | 470 |
| C-H | COCc1c[c]cnc1NO + [H] | 481 |